**Calculated conformers (isolated molecules, atoms numbered as in the SMILES, hydrogens last, machine-learned potential, ±0.4 kJ/mol)**

C#Cc1cccc(/C=C\CF)c1:

conformer	shape	relative energy (kJ/mol)
1	C6-C7-C8-C9 38°; C8-C9-C10-F11 -95°	0.0
2	C6-C7-C8-C9 144°; C8-C9-C10-F11 -143°	0.3
3	C6-C7-C8-C9 -143°; C8-C9-C10-F11 -95°	0.7
4	C6-C7-C8-C9 86°; C8-C9-C10-F11 -130°	8.2

C#Cc1cccc(/C=C/CN)c1:

conformer	shape	relative energy (kJ/mol)
1	C6-C7-C8-C9 7°; C8-C9-C10-N11 -124°; C9-C10-N11-H21 -176°	0.0
2	C6-C7-C8-C9 -7°; C8-C9-C10-N11 -123°; C9-C10-N11-H21 -176°	0.1
3	C6-C7-C8-C9 171°; C8-C9-C10-N11 -123°; C9-C10-N11-H21 -176°	0.4
4	C6-C7-C8-C9 -169°; C8-C9-C10-N11 -117°; C9-C10-N11-H21 52°	0.6
5	C6-C7-C8-C9 -168°; C8-C9-C10-N11 116°; C9-C10-N11-H21 64°	0.6